## Heats of reaction, computed (gas phase, 298.15 K, ±0.03 eV)

| reaction | type | ΔH (eV) | Gibbs energy of reaction (eV) | log10 K |
| --- | --- | --- | --- | --- |
| C=CCOC(C=C)C(C)C + BrBr ⇌ C=CC(OCC(Br)CBr)C(C)C | addition of bromine to the C=C bond | -1.313 | -0.787 | 13.3 |
| C=CCOC(C=C)C(C)C + Br ⇌ C=CC(OCCCBr)C(C)C | addition of hydrogen bromide to the C=C bond | -0.830 | -0.339 | 5.7 |
| C=CCOC(C=C)C(F)F + Cl ⇌ C=CC(OCC(C)Cl)C(F)F | addition of hydrogen chloride to the C=C bond | -0.766 | -0.318 | 5.4 |
| C=CCOC(C=C)C(F)F + Br ⇌ C=CCOC(CCBr)C(F)F | addition of hydrogen bromide to the C=C bond | -0.771 | -0.316 | 5.3 |
| C=CCOC(C=C)C(N)=O + O ⇌ C=CCOC(C=C)C(=O)O + N | hydrolysis of the C(=O)-N bond | 0.191 | 0.198 | -3.4 |
| C=CCOC(C=C)C(N)=O + [H][H] ⇌ C=CCOC(CC)C(N)=O | hydrogenation of the C=C bond | -1.355 | -0.989 | 16.7 |
| C=CCOC(C=C)C1CCC1 + Br ⇌ C=CC(OCCCBr)C1CCC1 | addition of hydrogen bromide to the C=C bond | -0.812 | -0.312 | 5.3 |
| C=CCOC(C=C)C1CCC1 + [H][H] ⇌ C=CCOC(CC)C1CCC1 | hydrogenation of the C=C bond | -1.282 | -0.899 | 15.2 |
| C=CCOC(C=C)C=C + C ⇌ C=CC + C=CC(C=C)OC | exchange of groups with methane | 0.194 | 0.093 | -1.6 |
| C=CCOC(C=C)C=C + C=CC=C ⇌ C=CC(C=C)OCC1CC=CCC1 | Diels-Alder reaction with 1,3-butadiene | -1.767 | -1.125 | 19.0 |
| C=CCOC(C=C)C=O + C#N ⇌ C=CCOC(C=C)C(O)C#N | addition of hydrogen cyanide to the carbonyl group | -0.708 | -0.210 | 3.6 |
| C=CCOC(C=C)C=O + Br ⇌ C=CCOC(C=O)C(C)Br | addition of hydrogen bromide to the C=C bond | -0.809 | -0.346 | 5.8 |
| C=CCOC(C=C)CC + ClCl ⇌ C=CCOC(C=C)CCCl + Cl | chlorination of a saturated carbon | -1.265 | -1.248 | 21.1 |
| C=CCOC(C=C)CC + Br ⇌ C=CC(CC)OCCCBr | addition of hydrogen bromide to the C=C bond | -0.781 | -0.317 | 5.4 |
| C=CCOC(C=C)CCO + [H][H] ⇌ C=CCOC(CC)CCO | hydrogenation of the C=C bond | -1.227 | -0.859 | 14.5 |
| C=CCOC(C=C)CCO + O ⇌ C=CC(CCO)OCCCO | addition of water to the C=C bond | -0.333 | 0.125 | -2.1 |